Deprotonation enthalpies, computed (isolated molecules, 298.15 K, from a machine-learned potential, ±0.02 eV)

CP(C)N(c1cn[nH]c1)c1cc(NO)cnn1:

ion formed: atom; deprotonation enthalpy (eV)
CP(C)N(c1cn[nH]c1)c1cc([N-]O)cnn1: N; 14.548
CP(C)N(c1cn[n-]c1)c1cc(NO)cnn1: N; 14.758
CP(C)N(c1cn[nH]c1)c1cc(N[O-])cnn1: O; 14.833

CP(C)NCC1CCNC1NN:

CP(C)[N-]CC1CCNC1NN: N; 15.898
CP(C)NCC1CC[N-]C1NN: N; 16.357
CP(C)NCC1CCNC1[N-]N: N; 16.370
CP(C)NCC1CCNC1N[NH-]: N; 16.638

CP(C)Nc1ncco1:

CP(C)[N-]c1ncco1: N; 15.146